Conformers (computed, isolated molecules, atoms numbered as in the SMILES, hydrogens last, machine-learned potential, ±0.4 kJ/mol)

C1NC[C@@]23CC[C@H]2CC[C@H]3O1:

conformer: shape | relative energy (kJ/mol)
- 1: C5 on C4 axial; C7 on C4 equatorial; C9 on C10 axial | 0.0
- 2: differs in other angles | 12.0
- 3: C5 on C4 axial; C7 on C4 equatorial; C9 on C10 axial | 14.9
- 4: differs in other angles | 23.2

c1cc2ccc3c(c2nn1)CSCC3:

- 1: differs in other angles | 0.0
- 2: differs in other angles | 4.5

COC(=O)c1cocc1OC:

- 1: C1-O2-C3-O4 0°; O2-C3-C5-C6 -180°; C8-C9-O10-C11 0° | 0.0
- 2: C1-O2-C3-O4 0°; O2-C3-C5-C6 0°; C8-C9-O10-C11 0° | 1.2
- 3: C1-O2-C3-O4 0°; O2-C3-C5-C6 3°; C8-C9-O10-C11 114° | 5.1

Cc1cc(Oc2scnc2Nc2cn[nH]c2C(F)F)c[nH]1:

- 1: C3-C4-O5-C6 165°; C4-O5-C6-S7 107°; N9-C10-N11-C12 148°; C10-N11-C12-C13 -55°; N15-C16-C17-F18 12° | 0.0
- 2: C3-C4-O5-C6 165°; C4-O5-C6-S7 119°; N9-C10-N11-C12 156°; C10-N11-C12-C13 137°; N15-C16-C17-F18 119° | 5.4
- 3: C3-C4-O5-C6 -13°; C4-O5-C6-S7 106°; N9-C10-N11-C12 -177°; C10-N11-C12-C13 115°; N15-C16-C17-F18 87° | 8.6
- 4: C3-C4-O5-C6 -179°; C4-O5-C6-S7 -88°; N9-C10-N11-C12 34°; C10-N11-C12-C13 -9°; N15-C16-C17-F18 17° | 10.8

CC(C)[C@@H]1CNCO[C@@]1(Cl)C#N:

- 1: C1-C2-C4-C5 -64°; C2 on C4 equatorial; Cl10 on C9 axial; C11 on C9 equatorial | 0.0
- 2: C1-C2-C4-C5 -178°; C2 on C4 equatorial; Cl10 on C9 axial; C11 on C9 equatorial | 11.1
- 3: C1-C2-C4-C5 58°; C2 on C4 axial; Cl10 on C9 equatorial; C11 on C9 axial | 13.3
- 4: C1-C2-C4-C5 -93°; C2 on C4 equatorial; Cl10 on C9 axial; C11 on C9 equatorial | 15.6
- 5: C1-C2-C4-C5 -144°; C2 on C4 axial; Cl10 on C9 equatorial; C11 on C9 axial | 23.9

CC(C)[C@@H]1CNCO[C@]1(Cl)C#N:

- 1: C1-C2-C4-C5 57°; C2 on C4 axial; Cl10 on C9 axial; C11 on C9 equatorial | 0.0
- 2: C1-C2-C4-C5 38°; C2 on C4 equatorial; Cl10 on C9 equatorial; C11 on C9 axial | 1.2
- 3: C1-C2-C4-C5 -63°; C2 on C4 equatorial; Cl10 on C9 equatorial; C11 on C9 axial | 7.2
- 4: C1-C2-C4-C5 -144°; C2 on C4 axial; Cl10 on C9 axial; C11 on C9 equatorial | 8.4
- 5: C1-C2-C4-C5 -151°; C2 on C4 equatorial; Cl10 on C9 equatorial; C11 on C9 axial | 11.3